**Computed geometry (isolated molecules, Å, at the energy minimum)**

25
C8H11N3O2S
H -1.35 -1.93 0.28
C 2.22 0.89 1.60
H 2.55 0.03 2.18
H 2.15 1.77 2.25
C 1.01 0.59 0.72
C -0.31 -1.27 -1.41
H 3.15 2.09 -0.01
H 0.35 -0.55 -1.89
C 0.24 -0.68 0.99
O 1.86 0.51 -0.46
N -0.66 -2.35 -1.99
C 2.97 1.06 0.28
H -3.76 2.25 1.30
H -0.23 -0.58 1.97
C -3.30 1.59 0.58
H 0.95 -1.52 1.03
S -2.77 0.50 -1.48
H 0.33 1.44 0.62
H 3.88 0.47 0.14
H -0.43 -3.27 -3.59
N -3.68 1.61 -0.67
N -2.30 0.74 0.97
C -0.85 -1.01 -0.04
O -0.10 -2.43 -3.27
C -1.90 0.06 -0.07
SMILES: O/N=C/[C@@H](C[C@H]1CCO1)c1ncns1